Conformers (calculated, gas phase, atoms numbered as in the SMILES, hydrogens last, ±0.004 eV)

COCOC(=O)[C@@]1(F)COC[C@H](OCc2nnsc2CO)C1

| conformer | shape | relative energy (eV) |
| --- | --- | --- |
| 1 | C1-O2-C3-O4 -68°; O2-C3-O4-C5 -81°; C3-O4-C5-O6 -5°; O4-C5-C7-F8 -64°; C11-C12-O13-C14 75°; C5 on C7 axial; F8 on C7 equatorial; O13 on C12 equatorial; hydrogen bond O21-H···O6 1.97 Å | 0.000 |
| 2 | C1-O2-C3-O4 -114°; O2-C3-O4-C5 80°; C3-O4-C5-O6 1°; O4-C5-C7-F8 -37°; C11-C12-O13-C14 176°; C5 on C7 equatorial; F8 on C7 axial; O13 on C12 axial; hydrogen bond O21-H···O13 2.17 Å | 0.151 |
| 3 | C1-O2-C3-O4 -74°; O2-C3-O4-C5 100°; C3-O4-C5-O6 6°; O4-C5-C7-F8 176°; C11-C12-O13-C14 174° | 0.206 |
| 4 | C1-O2-C3-O4 77°; O2-C3-O4-C5 -100°; C3-O4-C5-O6 1°; O4-C5-C7-F8 -176°; C11-C12-O13-C14 164°; C5 on C7 equatorial; F8 on C7 axial; O13 on C12 axial | 0.215 |
| 5 | C1-O2-C3-O4 -72°; O2-C3-O4-C5 180°; C3-O4-C5-O6 0°; O4-C5-C7-F8 175°; C11-C12-O13-C14 65°; hydrogen bond O21-H···O13 2.09 Å | 0.292 |

O=C[C@@H](CF)Cc1ccc(Cl)cc1

| conformer | shape | relative energy (eV) |
| --- | --- | --- |
| 1 | O1-C2-C3-C4 2°; C2-C3-C4-F5 -179°; C2-C3-C6-C7 -67°; C3-C6-C7-C8 88° | 0.000 |
| 2 | O1-C2-C3-C4 -6°; C2-C3-C4-F5 -175°; C2-C3-C6-C7 65°; C3-C6-C7-C8 76° | 0.026 |
| 3 | O1-C2-C3-C4 -144°; C2-C3-C4-F5 -170°; C2-C3-C6-C7 -75°; C3-C6-C7-C8 88° | 0.028 |
| 4 | O1-C2-C3-C4 -121°; C2-C3-C4-F5 67°; C2-C3-C6-C7 77°; C3-C6-C7-C8 83° | 0.035 |
| 5 | O1-C2-C3-C4 -125°; C2-C3-C4-F5 -61°; C2-C3-C6-C7 173°; C3-C6-C7-C8 110° | 0.038 |

C[C@@H]1C[C@@](F)(N(C)C)CN[C@@H]1C(=O)Nc1cnc2nncnc2c1

| conformer | shape | relative energy (eV) |
| --- | --- | --- |
| 1 | C3-C4-N6-C7 -180°; N10-C11-C12-O13 -165°; C11-C12-N14-C15 178°; C12-N14-C15-C16 179°; C1 on C2 axial; F5 on C4 axial; N6 on C4 equatorial; C12 on C11 equatorial; hydrogen bond N14-H···N10 2.09 Å | 0.000 |
| 2 | C3-C4-N6-C7 179°; N10-C11-C12-O13 -164°; C11-C12-N14-C15 178°; C12-N14-C15-C16 -1°; C1 on C2 axial; F5 on C4 axial; N6 on C4 equatorial; C12 on C11 equatorial; hydrogen bond N14-H···N10 2.07 Å | 0.064 |
| 3 | C3-C4-N6-C7 76°; N10-C11-C12-O13 -165°; C11-C12-N14-C15 177°; C12-N14-C15-C16 -180°; C1 on C2 axial; F5 on C4 axial; N6 on C4 equatorial; C12 on C11 equatorial; hydrogen bond N14-H···N10 2.08 Å | 0.133 |
| 4 | C3-C4-N6-C7 180°; N10-C11-C12-O13 161°; C11-C12-N14-C15 -175°; C12-N14-C15-C16 -6°; C1 on C2 axial; F5 on C4 axial; N6 on C4 equatorial; C12 on C11 equatorial; hydrogen bond N14-H···N10 2.12 Å | 0.172 |
| 5 | C3-C4-N6-C7 178°; N10-C11-C12-O13 -27°; C11-C12-N14-C15 176°; C12-N14-C15-C16 180°; C1 on C2 axial; F5 on C4 axial; N6 on C4 equatorial; C12 on C11 equatorial | 0.209 |

C[C@@H]1C[C@](F)(N(C)C)CN[C@@H]1C(=O)Nc1cnc2nncnc2c1

| conformer | shape | relative energy (eV) |
| --- | --- | --- |
| 1 | C3-C4-N6-C7 48°; N10-C11-C12-O13 -147°; C11-C12-N14-C15 178°; C12-N14-C15-C16 176°; C1 on C2 equatorial; F5 on C4 axial; N6 on C4 equatorial; C12 on C11 axial; hydrogen bond N14-H···N10 2.11 Å | 0.000 |
| 2 | C3-C4-N6-C7 49°; N10-C11-C12-O13 -145°; C11-C12-N14-C15 -180°; C12-N14-C15-C16 -15°; C1 on C2 equatorial; F5 on C4 axial; N6 on C4 equatorial; C12 on C11 axial; hydrogen bond N14-H···N10 2.10 Å | 0.064 |
| 3 | C3-C4-N6-C7 -179°; N10-C11-C12-O13 -146°; C11-C12-N14-C15 179°; C12-N14-C15-C16 177°; C1 on C2 equatorial; F5 on C4 axial; N6 on C4 equatorial; C12 on C11 axial; hydrogen bond N14-H···N10 2.10 Å | 0.132 |
| 4 | C3-C4-N6-C7 53°; N10-C11-C12-O13 169°; C11-C12-N14-C15 -176°; C12-N14-C15-C16 177°; hydrogen bond N14-H···N10 2.06 Å | 0.145 |

COCC(=O)[C@@H]1CCSC1

| conformer | shape | relative energy (eV) |
| --- | --- | --- |
| 1 | C1-O2-C3-C4 -178°; O2-C3-C4-O5 -154°; C3-C4-C6-C7 175° | 0.000 |
| 2 | C1-O2-C3-C4 76°; O2-C3-C4-O5 -146°; C3-C4-C6-C7 169° | 0.017 |
| 3 | C1-O2-C3-C4 179°; O2-C3-C4-O5 167°; C3-C4-C6-C7 -71° | 0.024 |
| 4 | C1-O2-C3-C4 -179°; O2-C3-C4-O5 -164°; C3-C4-C6-C7 -173° | 0.025 |
| 5 | C1-O2-C3-C4 177°; O2-C3-C4-O5 160°; C3-C4-C6-C7 -65° | 0.043 |

COC(=O)[C@@H](C[C@H]1CS[C@H](C(F)(F)F)C1)c1cnccc1F

| conformer | shape | relative energy (eV) |
| --- | --- | --- |
| 1 | C1-O2-C3-O4 -1°; O2-C3-C5-C6 139°; C3-C5-C6-C7 -60°; C5-C6-C7-C8 176°; S9-C10-C11-F12 55° | 0.000 |
| 2 | C1-O2-C3-O4 -1°; O2-C3-C5-C6 146°; C3-C5-C6-C7 -76°; C5-C6-C7-C8 65°; S9-C10-C11-F12 56° | 0.024 |
| 3 | C1-O2-C3-O4 -2°; O2-C3-C5-C6 152°; C3-C5-C6-C7 -179°; C5-C6-C7-C8 66°; S9-C10-C11-F12 59° | 0.024 |
| 4 | C1-O2-C3-O4 -2°; O2-C3-C5-C6 149°; C3-C5-C6-C7 -62°; C5-C6-C7-C8 -177°; S9-C10-C11-F12 178° | 0.029 |
| 5 | C1-O2-C3-O4 -2°; O2-C3-C5-C6 -172°; C3-C5-C6-C7 79°; C5-C6-C7-C8 165°; S9-C10-C11-F12 -64° | 0.036 |